Geometry (calculated, gas phase, Å, at the energy minimum):

46
C16H24N4OS
H -1.7429 3.1740 -0.7358
H -2.5048 0.6763 2.6272
C -0.9913 -1.4604 3.0953
H -2.2564 -0.6268 0.6764
O 1.9919 0.5572 -2.2859
N 1.5125 0.7790 -6.2523
C -1.7766 1.0386 1.9022
C -1.3391 -0.1137 0.9852
H -0.5490 -2.1166 1.1346
H 1.5023 -1.1358 4.4501
H -0.9172 -0.5735 3.7259
N 1.5178 0.6051 -4.9168
H -0.9264 1.4186 2.4765
H 2.9426 -1.3957 2.4006
C -0.2548 -0.3462 -5.6792
C 0.9611 -0.0771 -2.1351
H -3.1664 1.7527 0.4454
H 1.1019 0.1838 2.1973
H 0.4139 2.2087 -0.9634
H 2.1915 -2.7545 4.3302
H -2.0426 -1.7492 3.0535
C -0.6739 0.4545 -0.3049
C -0.4617 -1.1772 1.6915
H -0.6612 -0.9584 -3.0265
H -1.4447 0.5167 -1.0807
H 2.1896 0.2384 0.1500
C 1.0192 -0.7814 1.6839
H 1.9155 -2.7231 1.8730
C -1.3006 2.8351 0.2021
H -2.8522 2.9068 1.7200
C 1.5388 -0.6304 0.2383
C 0.4183 -0.5118 -0.7899
H -1.1779 -0.8752 -5.8287
N 0.4414 0.2039 -6.7111
C 1.5069 -2.0527 3.8563
C 1.9173 -1.7771 2.4209
H 2.2474 0.9565 -4.3177
H 2.1525 -1.4967 -0.0175
H -0.0482 -1.4918 -0.9325
C -0.1463 1.8730 -0.0902
C 0.4360 -0.0898 -4.5203
S -0.1309 -2.8050 3.9341
C -2.3757 2.1692 1.0751
N 0.1726 -0.4264 -3.2000
H -0.9097 3.7225 0.7009
H 0.5596 1.8756 0.7421

Structure: O=C(Nc1cnn[nH]1)[C@H]1C[C@@H]2CCSC[C@H]2[C@H]2CCCC[C@H]21